Enthalpies of isomers of C8H13BN2O3 (computed, isolated molecules, 298.15 K, from a machine-learned potential, ±3 kJ/mol):

| isomer | enthalpy above the lowest of these (kJ/mol) |
| --- | --- |
| CC(C)ONc1ccnc(B(O)O)c1 | 168.6 |
| C=C[C@]1(OC)C[C@H](B(O)O)CN1C#N | 181.6 |
| Nc1ccc(C[C@](N)(O)B(O)O)cc1 | 0.0 |